**Computed effects of one substituent (isolated molecules, 298.15 K, machine-learned potential, ±0.5 kcal/mol)**

Bond dissociation enthalpy

substituent	molecule	product	bond dissociation enthalpy (kcal/mol)
ethyl	CCCNC(=O)NCC#N	CCCN[C]=O + N#CC[NH]	94.3
cyano	N#CCNC(=O)NCC#N	N#CC[NH] + N#CCN[C]=O	95.7
ethynyl	C#CCNC(=O)NCC#N	C#CCN[C]=O + N#CC[NH]	94.4
tert-butyl	CC(C)(C)CNC(=O)NCC#N	CC(C)(C)CN[C]=O + N#CC[NH]	94.2
acetamido	CC(=O)NCNC(=O)NCC#N	CC(=O)NCN[C]=O + N#CC[NH]	96.2
vinyl	C=CCNC(=O)NCC#N	C=CCN[C]=O + N#CC[NH]	94.5
fluoro	N#CCNC(=O)NCF	N#CC[NH] + O=[C]NCF	95.5
hydroxymethyl	N#CCNC(=O)NCCO	N#CC[NH] + O=[C]NCCO	95.2
aminomethyl	N#CCNC(=O)NCCN	N#CC[NH] + NCCN[C]=O	95.6
benzyl	N#CCNC(=O)NCCc1ccccc1	N#CC[NH] + O=[C]NCCc1ccccc1	96.0
trifluoromethyl	N#CCNC(=O)NCC(F)(F)F	N#CC[NH] + O=[C]NCC(F)(F)F	95.4
cyclopropyl	N#CCNC(=O)NCC1CC1	N#CC[NH] + O=[C]NCC1CC1	94.2
hydroxy	N#CCNC(=O)NCO	N#CC[NH] + O=[C]NCO	96.4
chloro	N#CCNC(=O)NCCl	N#CC[NH] + O=[C]NCCl	95.8
H	CNC(=O)NCC#N	CN[C]=O + N#CC[NH]	94.3
mercapto	N#CCNC(=O)NCS	N#CC[NH] + O=[C]NCS	95.5
formyl	N#CCNC(=O)NCC=O	N#CC[NH] + O=[C]NCC=O	95.4
methoxy	COCNC(=O)NCC#N	COCN[C]=O + N#CC[NH]	95.8
dimethylamino	CN(C)CNC(=O)NCC#N	CN(C)CN[C]=O + N#CC[NH]	96.5
carbamoyl	N#CCNC(=O)NCC(N)=O	N#CC[NH] + NC(=O)CN[C]=O	95.2

substituent	molecule	product	bond dissociation enthalpy (kcal/mol)
cyano	CC(=O)OC(C#N)CCCl	CC([O])=O + N#C[CH]CCCl	78.0
H	CC(=O)OCCCCl	CC([O])=O + [CH2]CCCl	89.6
amino	CC(=O)OC(N)CCCl	CC([O])=O + N[CH]CCCl	89.2
hydroxy	CC(=O)OC(O)CCCl	CC([O])=O + O[CH]CCCl	94.0
cyclopropyl	CC(=O)OC(CCCl)C1CC1	CC([O])=O + ClCC[CH]C1CC1	88.9
propargyl	C#CCC(CCCl)OC(C)=O	C#CC[CH]CCCl + CC([O])=O	90.9

Proton affinity

substituent	molecule	product	proton affinity (kcal/mol)
H	N=CCC(F)F	[NH2+]=CCC(F)F	213.2
2-oxopropyl	CC(=O)CC(=N)CC(F)F	CC(=O)CC(=[NH2+])CC(F)F	225.4
dimethylamino	CN(C)C(=N)CC(F)F	CN(C)C(=[NH2+])CC(F)F	238.5
propynyl	CC#CC(=N)CC(F)F	CC#CC(=[NH2+])CC(F)F	222.6
trifluoromethyl	N=C(CC(F)F)C(F)(F)F	[NH2+]=C(CC(F)F)C(F)(F)F	203.5
2-hydroxyethyl	N=C(CCO)CC(F)F	[NH2+]=C(CCO)CC(F)F	227.3
difluoromethyl	N=C(CC(F)F)C(F)F	[NH2+]=C(CC(F)F)C(F)F	207.3
amino	N=C(N)CC(F)F	NC(=[NH2+])CC(F)F	229.1